Computed conformers (gas phase, atoms numbered as in the SMILES, hydrogens last, ±0.004 eV)

**C=C[C@@H](C#CC)OC/C=C\CO**

conformer: shape | ΔE (eV)
- 1: C1-C2-C3-C4 3°; C2-C3-O7-C8 167°; C3-O7-C8-C9 176°; O7-C8-C9-C10 -61°; C9-C10-C11-O12 88°; hydrogen bond O12-H···O7 2.13 Å | 0.000
- 2: C1-C2-C3-C4 2°; C2-C3-O7-C8 -71°; C3-O7-C8-C9 170°; O7-C8-C9-C10 -66°; C9-C10-C11-O12 83°; hydrogen bond O12-H···O7 2.05 Å | 0.012
- 3: C1-C2-C3-C4 2°; C2-C3-O7-C8 -64°; C3-O7-C8-C9 -171°; O7-C8-C9-C10 61°; C9-C10-C11-O12 -88°; hydrogen bond O12-H···O7 2.11 Å | 0.013
- 4: C1-C2-C3-C4 2°; C2-C3-O7-C8 -67°; C3-O7-C8-C9 -177°; O7-C8-C9-C10 -132°; C9-C10-C11-O12 125° | 0.075
- 5: C1-C2-C3-C4 -140°; C2-C3-O7-C8 -77°; C3-O7-C8-C9 163°; O7-C8-C9-C10 62°; C9-C10-C11-O12 6°; hydrogen bond O12-H···O7 1.90 Å | 0.087

**CS[C@@H]1C[C@@H](S)N(C=O)[C@@H]1CO**

- 1: C1-S2-C3-C4 -172°; C4-C5-S6-H20 175°; C5-N7-C8-O9 -5°; N7-C10-C11-O12 63°; C10-C11-O12-H25 -175° | 0.000
- 2: C1-S2-C3-C4 -75°; C4-C5-S6-H20 -161°; C5-N7-C8-O9 177°; N7-C10-C11-O12 86°; C10-C11-O12-H25 -67°; hydrogen bond O12-H···O9 1.85 Å | 0.003
- 3: C1-S2-C3-C4 -71°; C4-C5-S6-H20 175°; C5-N7-C8-O9 -4°; N7-C10-C11-O12 64°; C10-C11-O12-H25 -176° | 0.013
- 4: C1-S2-C3-C4 39°; C4-C5-S6-H20 176°; C5-N7-C8-O9 -6°; N7-C10-C11-O12 -51°; C10-C11-O12-H25 65° | 0.014
- 5: C1-S2-C3-C4 -176°; C4-C5-S6-H20 -73°; C5-N7-C8-O9 -176°; N7-C10-C11-O12 88°; C10-C11-O12-H25 -48°; hydrogen bond O12-H···O9 1.88 Å | 0.016

**C=C/C=C(/B(O)O)C(=O)C1CCC1**

- 1: C1-C2-C3-C4 179°; C3-C4-B5-O6 19°; C4-B5-O6-H18 -178°; C4-B5-O7-H19 3°; C3-C4-C8-O9 145°; hydrogen bond O7-H···O9 1.89 Å | 0.000
- 2: C1-C2-C3-C4 -179°; C3-C4-B5-O6 -14°; C4-B5-O6-H18 179°; C4-B5-O7-H19 -2°; C3-C4-C8-O9 -154°; hydrogen bond O7-H···O9 1.85 Å | 0.027
- 3: C1-C2-C3-C4 179°; C3-C4-B5-O6 -176°; C4-B5-O6-H18 178°; C4-B5-O7-H19 -178°; C3-C4-C8-O9 46° | 0.306
- 4: C1-C2-C3-C4 179°; C3-C4-B5-O6 2°; C4-B5-O6-H18 -177°; C4-B5-O7-H19 178°; C3-C4-C8-O9 46° | 0.318

**c1cc(/N=N/c2cc[nH]n2)ncn1**

- 1: C2-C3-N4-N5 21°; N4-N5-C6-C7 -1° | 0.000
- 2: C2-C3-N4-N5 147°; N4-N5-C6-C7 179° | 0.178

**C/C(=C/c1ccncc1NO)C[C@@](N)(O)CCO**

- 1: C2-C3-C4-C5 122°; C8-C9-N10-O11 132°; C9-N10-O11-H27 120°; C1-C2-C12-C13 -61°; C2-C12-C13-N14 -38°; hydrogen bond O11-H···N14 1.81 Å; hydrogen bond O15-H···O18 1.94 Å | 0.000
- 2: C2-C3-C4-C5 100°; C8-C9-N10-O11 -20°; C9-N10-O11-H27 121°; C1-C2-C12-C13 -65°; C2-C12-C13-N14 -40°; hydrogen bond N10-H···N14 2.00 Å; hydrogen bond N14-H···O18 2.20 Å; hydrogen bond O15-H···O18 2.29 Å | 0.066
- 3: C2-C3-C4-C5 -102°; C8-C9-N10-O11 -2°; C9-N10-O11-H27 115°; C1-C2-C12-C13 72°; C2-C12-C13-N14 -105°; hydrogen bond O11-H···O18 1.83 Å | 0.098
- 4: C2-C3-C4-C5 -119°; C8-C9-N10-O11 50°; C9-N10-O11-H27 -130°; C1-C2-C12-C13 67°; C2-C12-C13-N14 33°; hydrogen bond N10-H···N14 2.00 Å; hydrogen bond N14-H···O18 2.20 Å; hydrogen bond O15-H···O11 1.97 Å | 0.109
- 5: C2-C3-C4-C5 96°; C8-C9-N10-O11 -20°; C9-N10-O11-H27 120°; C1-C2-C12-C13 -68°; C2-C12-C13-N14 -36°; hydrogen bond N10-H···N14 2.00 Å | 0.154

**C/C(=C\c1ccncc1NO)C[C@@](N)(O)CCO**

- 1: C2-C3-C4-C5 68°; C8-C9-N10-O11 130°; C9-N10-O11-H27 140°; C1-C2-C12-C13 80°; C2-C12-C13-N14 180°; hydrogen bond O11-H···O18 1.83 Å | 0.000
- 2: C2-C3-C4-C5 123°; C8-C9-N10-O11 37°; C9-N10-O11-H27 -124°; C1-C2-C12-C13 -86°; C2-C12-C13-N14 -56°; hydrogen bond N14-H···O18 2.19 Å | 0.010
- 3: C2-C3-C4-C5 114°; C8-C9-N10-O11 -30°; C9-N10-O11-H27 110°; C1-C2-C12-C13 67°; C2-C12-C13-N14 -170°; hydrogen bond N10-H···O18 2.26 Å; hydrogen bond O15-H···O18 1.91 Å | 0.015
- 4: C2-C3-C4-C5 53°; C8-C9-N10-O11 24°; C9-N10-O11-H27 -122°; C1-C2-C12-C13 92°; C2-C12-C13-N14 60°; hydrogen bond O18-H···O15 1.97 Å | 0.022
- 5: C2-C3-C4-C5 -52°; C8-C9-N10-O11 -33°; C9-N10-O11-H27 123°; C1-C2-C12-C13 75°; C2-C12-C13-N14 175°; hydrogen bond O18-H···O15 2.01 Å | 0.086